**Electron affinities of radicals (calculated, isolated molecules, 298.15 K, ±1.9 kJ/mol)**

radical	anion	electron affinity (kJ/mol)
CN(C=CC1CC1)CC[NH]	CN(C=CC1CC1)CC[NH-]	99.2
COC=C[CH]C#N	COC=C[CH-]C#N	145.7
[O]c1ccoc1Cl	[O-]c1ccoc1Cl	194.3
[CH2]C(=O)CC(C)N=O	[CH2-]C(=O)CC(C)N=O	215.2
CC(=O)[CH]C(C)N=O	CC(=O)[CH-]C(C)N=O	220.8
[C]#CC1CCCC(C2CC2)C1	[C-]#CC1CCCC(C2CC2)C1	287.1
[O]C(=O)c1ccc(Cl)cc1	O=C([O-])c1ccc(Cl)cc1	368.1